Calculated positions (Å), displacements from the relaxed shape (Å), forces (kcal/mol/Å, ±0.2) and work on the way back, half of force times distance (kcal/mol), distorted molecules. Atoms in the order of the SMILES, hydrogens last

## C#CCCC[C@@H](Br)c1cccs1

atom x y z dx dy dz Fx Fy Fz work
C1 -1.408 -1.261 -3.611 0.025 -0.058 -0.047 89.1 185.0 175.8 8.4
C2 -0.989 -0.389 -2.769 0.035 -0.053 0.063 -76.8 -102.2 -116.5 2.3
C3 -0.683 0.696 -1.903 -0.186 0.015 0.021 382.1 5.9 -525.8 41.0
C4 0.870 0.360 -1.440 -0.025 0.030 -0.052 -29.3 -54.6 -34.2 -0.4
C5 1.013 -1.038 -0.729 0.033 0.003 -0.010 -25.8 25.2 -11.3 0.3
C6 -0.076 -1.146 0.438 -0.065 0.054 0.015 115.8 -32.5 -57.2 5.1
Br7 0.216 -2.814 1.213 0.025 0.202 0.043 3.4 -62.7 19.4 5.9
C8 0.097 -0.228 1.455 -0.015 -0.040 -0.046 -15.4 123.1 99.3 4.6
C9 -0.920 0.583 2.038 -0.023 0.013 0.006 111.4 -17.6 -9.2 1.4
C10 -0.402 1.530 2.981 0.042 0.050 -0.045 -101.5 1.6 2.0 2.1
C11 0.877 1.389 3.227 -0.025 -0.002 -0.002 58.8 8.6 12.0 0.8
S12 1.642 0.249 2.262 0.017 0.040 0.039 -17.7 -36.2 -38.0 1.6
H13 -1.727 -1.930 -4.220 0.072 0.028 -0.006 -39.7 -91.0 -81.0 2.5
H14 -1.030 0.689 -1.202 0.164 -0.126 -0.107 -302.3 14.4 544.1 54.8
H15 -0.435 1.654 -2.428 0.016 0.017 0.017 -31.1 -15.9 12.3 0.3
H16 1.474 0.460 -2.347 -0.135 0.110 -0.135 0.8 -10.5 4.2 0.9
H17 1.223 1.058 -0.779 0.029 -0.048 -0.098 11.3 48.0 38.8 2.9
H18 0.880 -1.859 -1.446 0.091 -0.034 0.005 -4.2 5.0 6.9 0.3
H19 2.017 -1.138 -0.313 0.026 0.056 0.023 -3.4 1.3 4.0 0.0
H20 -0.997 -1.196 0.060 0.037 0.000 0.005 -83.1 4.0 -33.4 1.6
H21 -1.896 0.492 1.778 0.030 0.023 0.058 -62.4 -3.8 -17.0 1.5
H22 -1.155 2.165 3.491 -0.070 0.002 -0.071 24.7 -4.5 -4.1 0.7
H23 1.556 1.900 3.878 0.048 -0.052 -0.042 -4.7 9.6 9.0 0.6

Sum of the work: 139.0 kcal/mol. Energy above the relaxed shape: 123.2 kcal/mol

## COCC[C@@H](CC=O)C(=O)O

atom x y z dx dy dz Fx Fy Fz work
C1 2.631 -0.176 -1.898 0.016 0.008 -0.001 8.5 -2.4 23.8 0.0
O2 1.862 -0.075 -0.709 0.001 0.007 -0.002 -3.0 -4.1 -1.6 0.0
C3 0.870 -1.085 -0.606 -0.007 0.015 -0.016 5.6 -25.5 8.0 0.3
C4 0.069 -0.847 0.660 0.024 -0.022 0.018 -39.1 29.6 -57.4 1.3
C5 -0.661 0.554 0.573 0.019 0.015 -0.017 -30.9 -31.9 3.3 0.6
C6 -2.148 0.455 1.015 -0.012 0.024 0.008 15.6 -11.9 -25.8 0.3
C7 -2.982 -0.327 0.027 -0.009 -0.001 0.007 24.6 -14.5 -31.7 0.2
O8 -2.554 -0.812 -1.030 0.005 -0.031 -0.008 -17.8 20.3 42.8 0.5
C9 -0.007 1.575 1.397 -0.030 -0.019 -0.039 63.6 0.8 1.3 1.0
O10 -0.480 2.192 2.277 0.050 -0.036 -0.018 -52.2 29.6 44.9 2.2
O11 1.308 1.776 1.197 -0.010 -0.010 0.032 16.0 -34.7 -53.1 0.8
H12 3.327 0.656 -1.902 0.009 0.014 0.006 0.3 -1.8 -1.0 0.0
H13 1.994 -0.144 -2.743 0.028 -0.019 0.030 -15.1 3.8 -22.7 0.6
H14 3.156 -1.127 -1.900 -0.008 0.002 0.023 6.0 -1.7 -0.8 0.0
H15 0.221 -1.099 -1.502 -0.015 -0.006 -0.025 4.5 3.7 9.1 0.2
H16 1.330 -2.106 -0.504 -0.040 -0.032 0.015 -0.4 18.8 -7.6 0.3
H17 -0.675 -1.629 0.705 0.020 -0.007 -0.010 -5.7 -3.4 1.2 0.1
H18 0.656 -0.905 1.504 -0.019 -0.017 -0.027 32.8 -2.0 42.0 0.9
H19 -0.596 0.899 -0.452 0.054 0.005 -0.008 -4.6 -1.4 -7.4 0.1
H20 -2.237 -0.024 1.987 -0.001 0.023 0.001 0.7 -1.2 4.0 0.0
H21 -2.605 1.430 1.124 -0.025 0.009 -0.010 -0.8 7.2 1.3 0.0
H22 -4.031 -0.451 0.318 0.004 -0.002 0.025 -4.9 -2.0 -3.0 0.0
H23 1.596 1.181 0.419 -0.009 -0.012 -0.026 -4.0 24.7 30.6 0.5

Sum of the work: 9.9 kcal/mol. Energy above the relaxed shape: 9.8 kcal/mol

## CCO/C=C\[Si](C)(C)C

atom x y z dx dy dz Fx Fy Fz work
C1 3.594 0.186 0.332 0.000 0.000 0.000 1.3 0.7 0.9 0.0
C2 2.545 0.860 1.179 0.000 0.000 0.000 0.6 -3.6 -3.0 0.0
O3 1.274 0.357 0.779 0.000 0.000 0.000 57.2 2.7 6.4 0.0
C4 0.223 0.823 1.505 0.000 0.000 0.000 140.3 14.6 26.2 0.0
C5 -0.815 0.490 0.922 0.225 -0.118 -0.203 -228.5 62.0 103.3 39.8
Si6 -1.520 -0.289 -0.435 0.000 0.000 0.000 -9.3 -39.6 -68.5 0.0
C7 -0.906 -2.054 -0.375 0.000 0.000 0.000 -3.6 -3.3 -4.8 0.0
C8 -3.386 -0.268 -0.549 0.000 0.000 0.000 2.0 3.8 7.9 0.0
C9 -0.786 0.571 -1.922 0.000 0.000 0.000 -2.7 -2.3 -6.0 0.0
H10 3.424 0.396 -0.722 0.000 0.000 0.000 -0.2 0.0 0.1 0.0
H11 4.584 0.550 0.603 0.000 0.000 0.000 0.6 -0.2 -0.3 0.0
H12 3.567 -0.892 0.480 0.000 0.000 0.000 -0.2 0.3 0.0 0.0
H13 2.701 0.648 2.240 0.000 0.000 0.000 0.8 0.0 0.5 0.0
H14 2.566 1.943 1.040 0.000 0.000 0.000 0.6 1.5 -0.1 0.0
H15 0.499 1.358 2.411 0.000 0.000 0.000 -11.9 -1.2 -1.8 0.0
H16 -1.792 1.001 1.798 0.000 0.000 0.000 52.3 -35.5 -60.3 0.0
H17 0.172 -2.072 -0.218 0.000 0.000 0.000 -0.1 1.1 -0.2 0.0
H18 -1.375 -2.604 0.440 0.000 0.000 0.000 0.0 -0.6 0.4 0.0
H19 -1.125 -2.578 -1.308 0.000 0.000 0.000 0.0 -1.6 0.7 0.0
H20 -3.764 0.754 -0.578 0.000 0.000 0.000 -0.7 0.4 0.1 0.0
H21 -3.730 -0.776 -1.450 0.000 0.000 0.000 2.7 -0.4 -0.4 0.0
H22 -3.838 -0.768 0.310 0.000 0.000 0.000 -0.3 0.3 -0.2 0.0
H23 -1.142 1.599 -1.998 0.000 0.000 0.000 -0.2 0.3 -0.1 0.0
H24 0.302 0.595 -1.842 0.000 0.000 0.000 -0.8 -0.5 0.9 0.0
H25 -1.049 0.052 -2.845 0.000 0.000 0.000 0.2 1.2 -1.6 0.0

Sum of the work: 39.8 kcal/mol. Energy above the relaxed shape: 49.0 kcal/mol